# Computed isomers (gas phase, 298.15 K)

## C15H11N5O4 (±1 kcal/mol)

| isomer | enthalpy above the lowest of these (kcal/mol) |
| --- | --- |
| COC(=O)c1cc(C(N)=O)cc(C(=O)n2cnc3cnccc32)n1 | 0.0 |
| NC(=O)c1ccc2cc(NC(=O)C3Oc4nc[nH]c4O3)ncc2c1 | 30.2 |
| O=C(O)c1cccc(Nc2cccc(OC(=O)n3cnnn3)c2)c1 | 36.9 |
| CC(=O)CC(=O)Nc1cnnnc1C(=O)Oc1ccccc1C#N | 56.4 |
| NNc1occ2nc(/C=C/c3ccccc3C=O)nc([N+](=O)[O-])c12 | 138.7 |

## C8H13P (±0.19 kcal/mol)

| isomer | enthalpy above the lowest of these (kcal/mol) |
| --- | --- |
| C#CC/C=C(/C)P(C)C | 0.0 |
| C#CC/C=C(\C)P(C)C | 0.3 |